Conformers, computed (isolated molecules, atoms numbered as in the SMILES, hydrogens last, ±0.004 eV):

**Cc1ccc(/C=N\C(=O)CC(N)=O)cc1**

{"conformer": "1", "shape": "C4-C5-C6-N7 164°; C6-N7-C8-O9 104°; N7-C8-C10-C11 148°; C8-C10-C11-N12 37°; C10-C11-N12-H24 -12°; hydrogen bond N12-H···O9 1.98 Å", "relative_energy_ev": 0.000}
{"conformer": "2", "shape": "C4-C5-C6-N7 -11°; C6-N7-C8-O9 104°; N7-C8-C10-C11 150°; C8-C10-C11-N12 37°; C10-C11-N12-H24 -177°; hydrogen bond N12-H···O9 1.98 Å", "relative_energy_ev": 0.001}
{"conformer": "3", "shape": "C4-C5-C6-N7 7°; C6-N7-C8-O9 -98°; N7-C8-C10-C11 -159°; C8-C10-C11-N12 -31°; C10-C11-N12-H24 13°; hydrogen bond N12-H···O9 1.95 Å", "relative_energy_ev": 0.002}

**Cc1ccc(/C=N\C(=O)CCC#N)cc1**

{"conformer": "1", "shape": "C4-C5-C6-N7 161°; C6-N7-C8-O9 102°; N7-C8-C10-C11 175°; C8-C10-C11-C12 -71°", "relative_energy_ev": 0.000}
{"conformer": "2", "shape": "C4-C5-C6-N7 163°; C6-N7-C8-O9 101°; N7-C8-C10-C11 175°; C8-C10-C11-C12 -70°", "relative_energy_ev": 0.001}
{"conformer": "3", "shape": "C4-C5-C6-N7 158°; C6-N7-C8-O9 101°; N7-C8-C10-C11 -178°; C8-C10-C11-C12 -178°", "relative_energy_ev": 0.051}
{"conformer": "4", "shape": "C4-C5-C6-N7 159°; C6-N7-C8-O9 99°; N7-C8-C10-C11 -178°; C8-C10-C11-C12 -178°", "relative_energy_ev": 0.051}
{"conformer": "5", "shape": "C4-C5-C6-N7 157°; C6-N7-C8-O9 101°; N7-C8-C10-C11 -179°; C8-C10-C11-C12 -178°", "relative_energy_ev": 0.052}

**Cc1ccc(/C=N/C(=O)CO)cc1**

{"conformer": "1", "shape": "C4-C5-C6-N7 0°; C6-N7-C8-O9 36°; N7-C8-C10-O11 178°; C8-C10-O11-H22 5°; hydrogen bond O11-H···O9 2.07 Å", "relative_energy_ev": 0.000}
{"conformer": "2", "shape": "C4-C5-C6-N7 -180°; C6-N7-C8-O9 38°; N7-C8-C10-O11 178°; C8-C10-O11-H22 5°; hydrogen bond O11-H···O9 2.06 Å", "relative_energy_ev": 0.003}
{"conformer": "3", "shape": "C4-C5-C6-N7 -178°; C6-N7-C8-O9 37°; N7-C8-C10-O11 27°; C8-C10-O11-H22 -40°; hydrogen bond O11-H···N7 2.18 Å", "relative_energy_ev": 0.105}
{"conformer": "4", "shape": "C4-C5-C6-N7 -1°; C6-N7-C8-O9 60°; N7-C8-C10-O11 40°; C8-C10-O11-H22 -167°", "relative_energy_ev": 0.245}
{"conformer": "5", "shape": "C4-C5-C6-N7 -2°; C6-N7-C8-O9 -68°; N7-C8-C10-O11 -41°; C8-C10-O11-H22 168°", "relative_energy_ev": 0.247}